# Calculated reaction enthalpies from bond strengths (isolated molecules, 298.15 K, bond dissociation enthalpies in kJ/mol, ±3 kJ/mol)

CSc1cncc(-c2ccccc2)c1 + Br (hydrogen bromide) → Brc1cncc(-c2ccccc2)c1 + CS (methanethiol): ΔH 23.7 kJ/mol
  broken: C-S in CSc1cncc(-c2ccccc2)c1 361.5, Br-H in Br (hydrogen bromide) 364.7
  formed: C-Br in Brc1cncc(-c2ccccc2)c1 342.2, S-H in CS (methanethiol) 360.3